**Computed geometry (gas phase, Å, at the energy minimum)**

26
C9H16S
H -0.18 1.61 -1.07
H -0.66 2.17 2.61
H 0.18 -0.71 -0.77
C 0.74 1.79 -0.53
C 0.05 -0.91 0.28
H -1.70 -4.06 -0.38
H -2.27 -2.41 -0.60
H 1.53 1.18 -0.97
H -1.91 -1.45 -2.79
C -1.39 -3.05 -0.63
H 0.04 -0.22 2.25
C 0.58 1.48 0.96
C -0.51 2.38 1.55
H -0.59 -2.13 -3.89
S -0.25 -2.58 0.71
H 1.81 1.54 2.75
C 0.19 0.04 1.21
H 2.19 2.80 1.57
C 1.90 1.75 1.69
C -1.10 -2.15 -2.94
C -0.74 -3.00 -1.97
H -1.46 2.22 1.04
H 0.09 -3.68 -2.13
H 1.01 2.83 -0.66
H 2.70 1.13 1.28
H -0.23 3.43 1.44
SMILES: C=CCS/C=C/C(C)(C)C

19
C7H10OS
C 0.39 1.56 -0.29
H -0.19 -3.08 1.18
H 3.54 2.49 -1.32
H -0.09 2.53 -0.41
H -0.68 -3.85 -0.43
C -0.29 0.49 0.16
H -2.52 -2.25 -0.63
O 2.42 0.39 -0.52
H 0.24 -0.45 0.26
S -1.97 0.50 0.57
C -2.15 -1.18 1.25
C 1.82 1.44 -0.62
C -0.86 -3.10 0.33
C -1.87 -2.23 0.23
C 2.50 2.69 -1.11
H -1.50 -1.28 2.12
H 2.00 3.06 -2.01
H 2.41 3.48 -0.35
H -3.18 -1.21 1.58
SMILES: C=CCS/C=C/C(C)=O

23
C8H14S
H -3.61 1.58 1.13
H 2.32 0.95 -2.76
H 1.41 -0.50 0.59
C -2.62 1.28 1.46
H -2.49 -1.67 -0.36
H -3.91 -0.67 0.01
C 0.46 -0.17 0.18
H 4.20 0.16 0.14
C 3.12 -0.59 -1.51
C -2.01 0.27 0.49
H 2.52 1.42 -1.07
C -2.91 -0.96 0.35
C 4.03 -0.66 -0.54
H -0.54 -0.44 1.97
S 0.48 0.22 -1.53
H -3.01 -1.46 1.32
H -2.71 0.83 2.45
H 2.96 -1.43 -2.17
C 2.25 0.60 -1.73
C -0.64 -0.13 0.94
H -1.92 0.74 -0.49
H -2.00 2.17 1.55
H 4.64 -1.55 -0.41
SMILES: C=CCS/C=C\C(C)C

17
C6H7F3S
H 0.45 1.77 -2.14
S 1.33 0.33 0.39
C -0.52 0.10 3.14
C 0.44 0.68 -2.20
F -1.40 1.01 3.58
C 1.47 -0.03 -1.39
F 0.68 0.69 3.11
H -0.69 -0.81 -0.21
H -1.19 0.61 -3.52
F -0.46 -0.86 4.07
H 2.48 0.31 -1.63
C -0.93 -0.45 1.82
H 1.43 -1.11 -1.55
H -0.49 -1.02 -3.02
H -1.90 -0.93 1.83
C -0.24 -0.38 0.68
C -0.46 0.06 -2.95
SMILES: C=CCS/C=C\C(F)(F)F

19
C7H10OS
H -0.22 0.02 0.18
C 1.45 0.50 2.23
H -2.52 -1.55 -0.66
C 1.77 0.12 0.84
C -2.54 -0.69 -1.32
H 2.82 0.02 0.59
H 0.61 2.47 1.74
C 0.83 -0.07 -0.08
C -0.31 -1.28 -2.25
H 1.00 2.24 3.53
C -1.54 -0.44 -2.16
S 1.19 -0.38 -1.76
C 0.84 1.79 2.56
H -3.41 -0.04 -1.26
H -0.41 -2.18 -1.65
H -1.57 0.44 -2.80
H -0.12 -1.57 -3.29
O 0.07 0.59 2.57
H 2.06 0.03 3.00
SMILES: C=CCS/C=C/[C@H]1CO1

18
C7H9NS
C 0.97 -1.25 -0.98
N -0.12 -2.15 -4.14
C -1.94 0.29 2.29
C 0.03 1.63 1.60
S 0.97 1.26 0.09
H 2.22 -0.70 -2.65
H 0.81 0.32 -2.42
H -1.36 -0.20 3.07
H -2.98 -0.00 2.18
H 0.53 1.16 2.45
C 0.44 -1.51 -3.37
H 0.72 -0.94 1.08
C -1.39 1.21 1.50
C 0.86 -0.48 0.10
H 0.13 2.71 1.71
C 1.16 -0.71 -2.37
H -1.98 1.69 0.73
H 0.95 -2.33 -0.87
SMILES: C=CCS/C=C\CC#N